**Conformers, computed (gas phase, atoms numbered as in the SMILES, hydrogens last, machine-learned potential, ±0.1 kcal/mol)**

**Cc1cc(S(=O)(=O)[C@]23CC[C@@H]2CS[C@@H]3C)cc2nccnc12**

conformer	shape	ΔE (kcal/mol)
1	C3-C4-S5-O6 -22°; C4-S5-C8-C9 -57°	0.00
2	C3-C4-S5-O6 -146°; C4-S5-C8-C9 158°	0.06
3	C3-C4-S5-O6 30°; C4-S5-C8-C9 161°	0.10

**Cc1cc(S(=O)(=O)CN(C)N)c2cn[nH]c2c1S(C)(=O)=O**

conformer	shape	ΔE (kcal/mol)
1	C3-C4-S5-O6 -148°; C4-S5-C8-N9 -66°; S5-C8-N9-C10 154°; C8-N9-N11-H31 67°; C16-C17-S18-C19 -97°; hydrogen bond N11-H···O7 2.24 Å; hydrogen bond N15-H···O21 2.08 Å	0.00
2	C3-C4-S5-O6 -14°; C4-S5-C8-N9 69°; S5-C8-N9-C10 -153°; C8-N9-N11-H31 -65°; C16-C17-S18-C19 -97°; hydrogen bond N11-H···O7 2.22 Å; hydrogen bond N15-H···O21 2.08 Å	0.33
3	C3-C4-S5-O6 -150°; C4-S5-C8-N9 -155°; S5-C8-N9-C10 -55°; C8-N9-N11-H31 155°; C16-C17-S18-C19 -97°; hydrogen bond N15-H···O21 2.08 Å	0.44
4	C3-C4-S5-O6 -148°; C4-S5-C8-N9 -155°; S5-C8-N9-C10 -55°; C8-N9-N11-H31 156°; C16-C17-S18-C19 98°; hydrogen bond N15-H···O20 2.08 Å	0.73
5	C3-C4-S5-O6 -147°; C4-S5-C8-N9 -168°; S5-C8-N9-C10 -59°; C8-N9-N11-H31 -43°; C16-C17-S18-C19 -97°; hydrogen bond N11-H···O7 2.21 Å; hydrogen bond N15-H···O21 2.08 Å	1.61

**Cc1cc(S(=O)(=O)c2nc(O)cc(C(N)=O)c2CN)ncn1**

conformer	shape	ΔE (kcal/mol)
1	C3-C4-S5-O6 7°; C4-S5-C8-N9 -86°; N9-C10-O11-H27 -1°; C12-C13-C14-N15 -140°; C13-C14-N15-H29 179°; hydrogen bond N15-H···N19 1.96 Å	0.00
2	C3-C4-S5-O6 125°; C4-S5-C8-N9 86°; N9-C10-O11-H27 1°; C12-C13-C14-N15 139°; C13-C14-N15-H29 -179°; hydrogen bond N15-H···N19 1.96 Å	0.19
3	C3-C4-S5-O6 -125°; C4-S5-C8-N9 -84°; N9-C10-O11-H27 180°; C12-C13-C14-N15 -144°; C13-C14-N15-H29 -5°; hydrogen bond N15-H···N19 1.94 Å	3.98
4	C3-C4-S5-O6 23°; C4-S5-C8-N9 113°; N9-C10-O11-H27 0°; C12-C13-C14-N15 -49°; C13-C14-N15-H29 -13°	5.14

**Cc1cc(S(=O)(=O)c2ncnc(OC(C)(C)OC(F)(F)F)n2)on1**

conformer	shape	ΔE (kcal/mol)
1	C3-C4-S5-O6 14°; C4-S5-C8-N9 176°; N11-C12-O13-C14 176°; C12-O13-C14-C15 -62°; O13-C14-O17-C18 70°	0.00
2	C3-C4-S5-O6 -3°; C4-S5-C8-N9 -167°; N11-C12-O13-C14 -174°; C12-O13-C14-C15 -64°; O13-C14-O17-C18 -163°	1.74
3	C3-C4-S5-O6 -137°; C4-S5-C8-N9 -19°; N11-C12-O13-C14 178°; C12-O13-C14-C15 66°; O13-C14-O17-C18 79°	1.95
4	C3-C4-S5-O6 1°; C4-S5-C8-N9 -27°; N11-C12-O13-C14 177°; C12-O13-C14-C15 -60°; O13-C14-O17-C18 80°	1.99
5	C3-C4-S5-O6 137°; C4-S5-C8-N9 15°; N11-C12-O13-C14 174°; C12-O13-C14-C15 -173°; O13-C14-O17-C18 155°	2.96

**Cc1cc(S(=O)(=O)c2nnn(/C=N/O/C=N/O)n2)nc(Br)n1**

conformer	shape	ΔE (kcal/mol)
1	C3-C4-S5-O6 114°; C4-S5-C8-N9 60°; N10-N11-C12-N13 -179°; C12-N13-O14-C15 -179°; N13-O14-C15-N16 -180°	0.00
2	C3-C4-S5-O6 18°; C4-S5-C8-N9 -58°; N10-N11-C12-N13 180°; C12-N13-O14-C15 179°; N13-O14-C15-N16 180°	0.18
3	C3-C4-S5-O6 115°; C4-S5-C8-N9 65°; N10-N11-C12-N13 1°; C12-N13-O14-C15 179°; N13-O14-C15-N16 -178°	0.40
4	C3-C4-S5-O6 25°; C4-S5-C8-N9 -63°; N10-N11-C12-N13 1°; C12-N13-O14-C15 -180°; N13-O14-C15-N16 177°	0.59

**Cc1cc(S(=O)(=O)c2nnn(/C=N\O/C=N/O)n2)nc(Br)n1**

conformer	shape	ΔE (kcal/mol)
1	C3-C4-S5-O6 21°; C4-S5-C8-N9 -60°; N10-N11-C12-N13 4°; C12-N13-O14-C15 179°; N13-O14-C15-N16 -180°	0.00
2	C3-C4-S5-O6 17°; C4-S5-C8-N9 -58°; N10-N11-C12-N13 5°; C12-N13-O14-C15 179°; N13-O14-C15-N16 -176°	0.06
3	C3-C4-S5-O6 18°; C4-S5-C8-N9 -61°; N10-N11-C12-N13 2°; C12-N13-O14-C15 180°; N13-O14-C15-N16 -176°	0.11
4	C3-C4-S5-O6 -120°; C4-S5-C8-N9 137°; N10-N11-C12-N13 -174°; C12-N13-O14-C15 179°; N13-O14-C15-N16 -179°	0.27
5	C3-C4-S5-O6 17°; C4-S5-C8-N9 -57°; N10-N11-C12-N13 -174°; C12-N13-O14-C15 179°; N13-O14-C15-N16 -174°	0.41